Geometry (calculated, isolated molecules, Å, at the energy minimum)

19
C6H9FO2S
H -1.338 2.738 1.401
C 0.329 -1.693 -0.574
H 0.258 0.691 3.162
S 0.982 2.198 1.395
H -0.703 -1.924 -3.861
C 0.398 0.669 2.091
O 1.197 3.109 2.542
H -1.463 -2.653 -2.344
C -0.575 2.679 0.628
F 1.471 -2.383 -0.222
H -0.830 1.941 -0.130
H -0.412 3.654 0.176
C 0.222 -0.444 1.385
H -0.069 -1.387 1.830
C 0.279 -1.512 -2.047
O 0.374 -0.438 0.027
H -0.516 -2.272 -0.193
H 1.074 -0.915 -2.474
C -0.678 -2.057 -2.790
SMILES: C=C[C@@H](F)O/C=C\[S@@](C)=O